**Calculated reaction energies (gas phase, 298.15 K, ±2 kJ/mol)**

reaction: type, ΔH (kJ/mol), Gibbs energy of reaction (kJ/mol), log10 K
O=[N+]([O-])C(Cl)SCBr + Cl (hydrogen chloride) ⇌ O=[N+]([O-])CSCBr + ClCl (chlorine): reverse of the chlorination of a saturated carbon, 85.4, 83.5, -14.6
O=[N+]([O-])CS(=O)CC(F)(F)F + O (water) ⇌ O=[N+]([O-])CSCC(F)(F)F + OO (hydrogen peroxide): reverse of the oxidation of the sulfur atom with hydrogen peroxide, 182.5, 176.4, -30.9
CC1CC1 (methylcyclopropane) + CSC[N+](=O)[O-] ⇌ O=[N+]([O-])CSCC1CC1 + C (methane): reverse of the exchange of groups with methane, -20.0, -8.4, 1.5
O=[N+]([O-])CSC(Cl)CO + Cl (hydrogen chloride) ⇌ O=[N+]([O-])CSCCO + ClCl (chlorine): reverse of the chlorination of a saturated carbon, 117.5, 117.4, -20.6
O=[N+]([O-])C(Cl)SCCl + Cl (hydrogen chloride) ⇌ O=[N+]([O-])CSCCl + ClCl (chlorine): reverse of the chlorination of a saturated carbon, 85.4, 83.3, -14.6
O=[N+]([O-])CSC(S)Cl + Cl (hydrogen chloride) ⇌ O=[N+]([O-])CSCS + ClCl (chlorine): reverse of the chlorination of a saturated carbon, 106.2, 103.7, -18.2